Relaxed molecules: calculated positions (Å); atoms in no particular order

atom x y z
H1 -1.395 -0.017 0.689
C2 0.607 -0.174 -0.010
C3 -0.584 1.963 0.537
C4 1.799 -1.801 0.743
H5 2.082 0.256 1.667
C6 -0.730 0.539 0.020
C7 1.329 -0.452 1.329
H8 -0.169 1.969 1.545
H9 -0.725 1.084 -2.053
H10 2.771 -1.701 0.261
H11 -0.253 -2.176 0.084
C12 0.655 -1.696 -0.287
H13 -1.418 -0.515 -1.721
H14 0.599 -0.604 2.127
H15 0.845 -2.032 -1.304
H16 -1.546 2.470 0.556
H17 1.817 -2.666 1.401
H18 1.290 0.346 -0.688
C19 -1.356 0.515 -1.359
H20 -3.052 1.066 -2.150
O21 -2.654 1.092 -1.279
H22 0.089 2.533 -0.108

SMILES: C[C@@H](CO)C1CCC1


atom x y z
C1 -2.453 -1.212 -0.431
H2 0.441 -1.696 1.467
C3 -0.972 1.334 0.980
H4 -1.912 1.595 1.461
H5 -0.162 1.841 1.502
H6 -0.802 -0.287 -1.339
C7 0.438 -0.685 1.074
H8 3.377 -0.135 -1.467
C9 3.344 0.874 -1.062
H10 -2.002 -0.983 -2.373
O11 0.761 0.889 -1.603
H12 -2.788 -0.497 1.533
N13 -0.787 -0.099 1.106
H14 3.543 1.606 -1.839
N15 -1.666 -0.804 -1.444
H16 -1.747 -1.910 1.437
C17 1.613 -0.189 0.618
H18 -0.996 1.678 -0.056
S19 1.686 1.199 -0.466
O20 -3.513 -1.797 -0.579
H21 2.508 -0.781 0.734
C22 -1.954 -0.939 0.988
H23 4.048 0.995 -0.239

SMILES: CN(/C=C\[S@@](C)=O)CC(N)=O


atom x y z
C1 -1.141 0.884 1.722
C2 -0.395 1.553 -0.450
H3 -1.118 -2.593 -0.864
H4 0.643 2.898 1.632
C5 -0.202 -2.210 -1.320
H6 -1.893 0.270 1.235
H7 -1.013 2.453 -0.332
Si8 -0.508 -0.555 -2.114
H9 0.505 -0.783 0.823
H10 0.019 -2.871 -2.169
O11 -1.161 0.619 -1.157
H12 -0.830 0.394 2.642
H13 0.781 -0.030 -2.629
N14 0.011 1.026 0.837
H15 1.164 -3.362 -0.114
O16 0.634 -1.741 0.940
H17 0.511 1.818 -1.004
H18 1.333 1.452 2.389
H19 1.888 1.951 0.788
H20 -1.467 -0.737 -3.219
C21 0.944 -2.313 -0.311
H22 -1.579 1.861 1.967
H23 1.853 -1.867 -0.733
C24 1.021 1.884 1.442

SMILES: CN(C)CO[SiH2]CCO


atom x y z
H1 1.692 -0.271 -0.534
H2 1.280 1.228 0.253
C3 -0.154 -0.324 0.527
H4 -0.361 -1.355 2.399
C5 0.401 -0.834 1.823
H6 1.230 -1.520 1.646
H7 -1.795 -0.115 -0.776
C8 -0.070 1.365 -2.634
Br9 -0.679 2.023 -4.186
C10 -1.424 -0.495 0.165
C11 0.348 0.928 -1.590
H12 0.790 -0.012 2.427
H13 -2.114 -1.023 0.808
C14 0.857 0.404 -0.328

SMILES: C=C(C)CC#CBr


atom x y z
H1 0.815 -3.618 -0.430
H2 -0.322 2.323 1.998
C3 -0.534 -0.113 -1.320
N4 -1.151 0.444 2.305
C5 0.282 -0.270 -0.196
C6 0.620 0.896 0.703
C7 -0.616 1.459 1.402
H8 -1.509 -0.339 1.772
H9 -1.330 1.803 0.648
H10 1.300 0.538 1.479
C11 0.438 -2.639 -0.686
H12 -1.930 0.819 2.827
C13 -0.854 -1.205 -2.118
C14 -0.370 -2.471 -1.804
F15 0.571 2.666 -0.888
H16 -1.484 -1.066 -2.985
H17 1.382 -1.679 0.985
C18 1.381 1.975 -0.037
H19 -0.625 -3.319 -2.424
F20 1.870 2.886 0.849
C21 0.760 -1.543 0.109
H22 2.217 1.589 -0.618
H23 -0.916 0.865 -1.573

SMILES: NC[C@@H](c1ccccc1)C(F)F


atom x y z
C1 1.197 -1.088 0.494
H2 0.422 2.702 -3.123
C3 1.444 1.057 -2.288
C4 -2.261 -0.208 1.988
H5 -4.277 0.367 1.773
C6 2.331 -0.305 -0.170
H7 2.774 0.378 0.554
C8 -1.099 -1.034 1.540
C9 0.074 -0.215 1.019
H10 -0.738 -1.660 2.360
H11 1.596 -1.684 1.316
H12 -1.417 -1.700 0.733
Cl13 0.707 0.835 2.342
H14 0.764 -1.775 -0.236
C15 1.869 0.448 -1.336
H16 -3.670 -0.911 0.585
H17 3.113 -1.001 -0.476
C18 0.949 1.805 -3.442
H19 0.264 1.199 -4.030
C20 -3.465 -0.252 1.419
H21 -0.261 0.477 0.247
H22 1.773 2.107 -4.086
H23 -2.087 0.463 2.820

SMILES: C=CC[C@@H](Cl)CCC#CC